Calculated electron affinities of radicals (isolated molecules, 298.15 K, from a machine-learned potential, ±0.02 eV)

radical: anion; electron affinity (eV)
[S]N1CCC(Cl)CC1: [S-]N1CCC(Cl)CC1; 1.576